**Reaction enthalpies from bond strengths (computed, isolated molecules, 298.15 K, bond dissociation enthalpies in kcal/mol, from a machine-learned potential, ±0.5 kcal/mol)**

NCOS(=O)(=O)O + C → CS(=O)(=O)OCN + O; broken S-O in NCOS(=O)(=O)O 94.6, C-H in C 104.7; formed S-C in CS(=O)(=O)OCN 77.9, O-H in O 118.6; ΔH 199.3 - 196.5 = 2.8 kcal/mol

O=CCOS(=O)(=O)O + C → COS(=O)(=O)O + CC=O; broken O-C in O=CCOS(=O)(=O)O 83.3, C-H in C 104.7; formed O-C in COS(=O)(=O)O 88.5, C-H in CC=O 95.3; ΔH 188.0 - 183.8 = 4.2 kcal/mol